A relaxed molecule: calculated positions (Å); atoms in the order of the SMILES, hydrogens last

C=C(C)C1=C[C@H]1CC

atom  x (Å)   y (Å)   z (Å)
C1    -0.107  -1.305  1.886
C2    -0.692  -0.194  1.417
C3    -1.264  0.875   2.301
C4    -0.790  0.016   -0.007
C5    -1.156  0.754   -1.016
C6    -0.483  -0.550  -1.362
C7    0.934   -0.608  -1.906
C8    1.826   0.521   -1.416
H9    0.291   -2.045  1.206
H10   -0.021  -1.488  2.948
H11   -2.324  1.015   2.090
H12   -0.768  1.828   2.117
H13   -1.148  0.618   3.352
H14   -1.611  1.652   -1.392
H15   -1.114  -1.362  -1.720
H16   0.890   -0.595  -2.998
H17   1.374   -1.571  -1.631
H18   2.831   0.425   -1.825
H19   1.430   1.491   -1.715
H20   1.900   0.519   -0.328